Calculated enthalpies of homolysis of COCC=NCCl (isolated molecules, 298.15 K, machine-learned potential, ±0.4 kcal/mol)

| bond | radicals formed | enthalpy of homolysis (kcal/mol) |
| --- | --- | --- |
| C-O | C[O] + [CH2]C=NCCl | 70.1 |
| C-Cl | [CH2]N=CCOC + [Cl] | 71.4 |
| C-N | COCC=[N] + [CH2]Cl | 72.3 |
| C-H | CO[CH]C=NCCl + [H] | 78.9 |
| C-O | [CH3] + [O]CC=NCCl | 83.9 |
| C-H | COCC=N[CH]Cl + [H] | 84.9 |
| C-C | [CH2]OC + [CH]=NCCl | 86.8 |
| C-H | [CH2]OCC=NCCl + [H] | 96.6 |
| C-H | COC[C]=NCCl + [H] | 98.1 |